Distorted molecules: calculated positions (Å), displacements from the relaxed shape (Å), forces (eV/Å, ±0.009) and work on the way back, half of force times distance (eV); atoms in the order of the SMILES, hydrogens last

C/N=C(\CCc1ccccc1)c1ccccc1

atom x y z dx dy dz Fx Fy Fz work
C1 -1.403 -1.450 1.958 -0.026 0.002 0.039 4.321 -2.010 -5.205 0.160
N2 -1.641 -1.002 0.550 -0.036 -0.005 -0.007 1.512 -0.160 -0.012 0.027
C3 -0.666 -1.067 -0.299 0.005 0.019 0.011 -1.497 0.579 -1.770 0.008
C4 0.732 -1.610 -0.128 0.019 0.025 -0.074 -0.365 -2.123 2.805 0.134
C5 1.787 -0.502 0.013 0.010 0.018 0.020 1.389 -0.397 -2.823 0.025
C6 1.613 0.403 1.146 0.072 -0.021 0.006 -1.547 0.534 -1.584 0.066
C7 0.713 1.455 1.019 0.018 -0.068 0.024 -1.836 2.238 -2.956 0.128
C8 0.387 2.335 2.017 -0.026 -0.014 -0.061 1.023 -0.358 2.025 0.073
C9 0.997 2.059 3.289 0.017 -0.029 -0.032 -1.222 2.221 0.259 0.047
C10 1.888 1.045 3.459 0.055 0.045 -0.015 0.135 -1.322 -1.329 0.016
C11 2.194 0.205 2.314 0.085 0.029 -0.075 1.389 -1.276 5.115 0.151
C12 -0.990 -0.516 -1.781 -0.026 0.037 -0.108 1.619 -2.306 5.731 0.373
C13 -2.059 0.288 -1.877 0.020 0.016 -0.016 -0.969 0.858 -1.041 -0.006
C14 -2.332 0.745 -3.157 0.048 -0.037 -0.042 -5.087 3.093 1.649 0.214
C15 -1.605 0.501 -4.238 -0.034 0.021 -0.030 3.951 -2.543 -0.392 0.088
C16 -0.435 -0.327 -4.040 0.025 0.006 -0.006 -0.984 -0.367 0.803 0.016
C17 -0.142 -0.897 -2.769 0.013 -0.055 0.005 -1.966 2.754 -3.487 0.097
H18 -1.170 -2.517 1.956 -0.047 -0.003 -0.001 -0.101 -0.058 0.081 -0.002
H19 -2.202 -1.297 2.448 0.087 0.007 -0.041 -5.744 1.134 3.566 0.319
H20 -0.590 -0.963 2.387 -0.016 -0.072 -0.014 1.398 1.044 0.756 0.054
H21 0.978 -2.426 -0.883 0.003 -0.077 -0.048 -0.220 1.349 0.757 0.070
H22 0.691 -2.197 0.912 -0.037 -0.020 0.023 0.356 1.089 -2.103 0.042
H23 1.785 0.125 -0.953 0.018 0.095 -0.005 0.045 -0.919 1.259 0.046
H24 2.804 -0.965 0.079 0.045 0.017 -0.014 -0.786 0.209 -0.143 0.015
H25 0.244 1.711 -0.013 -0.002 -0.015 -0.044 0.911 -0.869 1.664 0.031
H26 -0.249 3.233 1.970 0.000 0.039 0.020 0.242 -0.815 -0.489 0.021
H27 0.724 2.765 4.119 -0.038 0.035 -0.044 0.423 -0.984 -0.696 0.010
H28 2.256 0.785 4.440 -0.028 -0.012 0.005 0.242 0.101 -0.067 0.004
H29 2.763 -0.740 2.577 -0.010 -0.069 0.065 -0.382 1.317 -0.796 0.069
H30 -2.668 0.552 -1.019 0.031 0.060 -0.013 0.187 -0.198 -0.183 0.002
H31 -3.312 1.401 -3.257 -0.067 -0.016 -0.015 2.105 -1.283 0.049 0.061
H32 -1.811 0.851 -5.201 -0.005 -0.026 -0.016 -0.433 0.532 -1.095 -0.003
H33 0.167 -0.669 -4.850 -0.007 -0.094 0.026 0.305 0.235 -0.710 0.021
H34 0.705 -1.464 -2.653 -0.010 0.008 0.012 1.588 -1.301 0.363 0.011

Sum of the work: 2.388 eV. Energy above the relaxed shape: 2.376 eV

CC(C)(C)[C@@H]1COC(=O)[C@H]1[C@H]1CO1

atom x y z dx dy dz Fx Fy Fz work
C1 0.568 0.074 -2.192 -0.013 -0.057 -0.032 3.850 1.005 4.637 0.128
C2 -0.418 -0.527 -1.372 0.055 0.028 -0.082 -3.239 -0.059 4.328 0.267
C3 -1.802 -0.307 -1.976 0.038 0.138 -0.010 -0.862 -5.744 0.546 0.415
C4 -0.168 -1.975 -1.135 -0.028 0.067 0.023 0.524 -3.854 0.154 0.135
C5 -0.494 -0.020 0.102 0.055 -0.094 -0.015 -0.460 4.678 0.198 0.234
C6 -0.824 1.549 0.274 0.032 -0.029 0.146 -1.968 -0.327 -8.711 0.663
O7 0.360 2.268 0.111 -0.048 0.012 -0.109 2.363 -0.539 2.047 0.172
C8 1.273 1.483 0.701 -0.075 0.052 -0.012 8.720 4.326 0.700 0.219
O9 2.522 1.909 1.041 0.052 0.123 0.100 -7.016 -2.174 -1.965 0.414
C10 0.834 0.125 0.838 0.068 0.085 -0.071 -2.547 -3.538 0.674 0.261
C11 0.511 -0.221 2.232 -0.017 0.030 -0.137 -2.810 -4.616 1.215 0.129
C12 1.145 0.255 3.322 -0.100 -0.148 -0.137 7.100 4.515 6.529 1.136
O13 -0.101 0.769 3.131 -0.004 -0.026 0.014 -1.758 0.514 -1.634 0.015
H14 0.345 1.030 -2.369 -0.026 -0.163 -0.082 -0.850 3.940 -0.667 0.283
H15 1.573 0.093 -1.675 -0.009 0.058 0.064 -0.737 -0.426 -1.098 0.044
H16 0.492 -0.393 -3.033 -0.104 -0.065 0.116 0.674 -2.873 -5.305 0.249
H17 -2.540 -1.067 -1.464 0.074 -0.149 -0.105 0.868 2.118 -0.038 0.124
H18 -2.188 0.630 -2.157 -0.055 0.040 -0.015 -0.611 2.021 0.058 -0.057
H19 -1.849 -0.896 -2.890 -0.029 0.050 0.044 0.469 0.473 -0.883 0.014
H20 0.894 -2.292 -0.721 0.048 -0.083 0.006 -2.044 1.071 -0.520 0.095
H21 -0.168 -2.501 -2.117 -0.018 0.013 0.024 -0.175 0.123 0.493 -0.008
H22 -0.982 -2.520 -0.471 -0.105 0.031 0.062 1.631 1.272 -1.262 0.105
H23 -1.282 -0.429 0.708 0.050 0.025 0.040 -0.038 -1.118 -0.111 0.017
H24 -1.320 1.937 -0.830 0.019 0.000 -0.055 0.365 -1.225 3.054 0.081
H25 -1.423 1.964 0.983 0.026 0.106 -0.014 -1.379 0.425 2.538 0.013
H26 1.387 -0.733 0.537 -0.097 -0.049 0.011 1.768 0.108 -0.506 0.091
H27 0.113 -1.302 2.646 0.006 -0.068 0.088 0.480 2.262 -2.530 0.187
H28 2.051 1.118 3.176 0.046 -0.018 -0.052 -2.353 -2.500 0.339 0.040
H29 1.252 -0.223 4.380 -0.079 -0.112 -0.028 0.035 0.143 -2.281 -0.023

Sum of the work: 5.443 eV. Energy above the relaxed shape: 5.705 eV

C=C(C)[C@@H]1C[C@@H]1/C=C/C(C)(C)C

atom x y z dx dy dz Fx Fy Fz work
C1 -0.604 -0.498 3.452 -0.036 0.031 -0.015 0.509 -1.732 -0.451 0.033
C2 0.413 -1.025 2.687 -0.001 -0.032 -0.005 -1.041 1.505 0.710 0.025
C3 0.410 -2.422 2.163 0.014 -0.041 0.043 -6.178 2.077 -4.635 0.185
C4 1.608 -0.182 2.278 0.007 0.003 -0.031 -0.756 0.047 1.003 0.018
C5 1.594 1.341 2.283 0.005 0.033 0.004 2.922 -1.592 -0.718 0.020
C6 1.590 0.590 0.972 -0.033 0.044 -0.001 1.785 -0.603 0.340 0.043
C7 0.467 0.524 0.098 0.038 -0.008 -0.013 -2.955 0.636 -2.072 0.045
C8 0.487 0.493 -1.307 0.007 0.013 -0.085 1.218 0.005 6.695 0.280
C9 -0.592 0.421 -2.171 0.096 -0.024 0.002 -6.073 1.569 -1.588 0.312
C10 -2.068 0.464 -1.433 -0.040 -0.029 0.017 1.592 0.446 -2.878 0.063
C11 -0.588 -0.854 -2.957 0.013 -0.008 0.037 -0.433 -1.234 -0.802 0.013
C12 -0.528 1.703 -3.147 0.051 0.060 -0.026 -1.988 -3.608 -0.832 0.148
H13 -0.478 0.492 3.879 0.061 0.020 0.002 -0.280 -0.121 -0.141 0.010
H14 -1.507 -1.129 3.752 -0.087 0.017 0.039 1.408 1.017 -0.497 0.062
H15 -0.592 -2.937 2.389 -0.106 -0.003 -0.046 1.775 0.469 0.157 0.098
H16 1.225 -2.908 2.405 -0.058 0.027 -0.028 3.919 -2.808 1.378 0.171
H17 0.358 -2.429 0.901 -0.057 -0.092 -0.128 0.416 0.299 3.202 0.231
H18 2.552 -0.637 2.581 0.005 0.013 0.017 -0.120 0.161 -0.368 0.002
H19 0.753 1.859 2.467 0.090 0.051 -0.051 -2.948 1.393 0.845 0.119
H20 2.498 1.894 2.580 0.015 0.062 -0.001 -0.387 -0.559 -0.275 0.020
H21 2.518 0.519 0.459 -0.049 -0.012 0.013 0.809 0.185 -0.306 0.023
H22 -0.510 0.601 0.694 0.020 0.047 0.075 1.122 -0.277 -1.375 0.047
H23 1.415 0.440 -1.760 -0.043 -0.015 -0.061 2.052 -0.020 -0.784 0.020
H24 -2.121 -0.376 -0.823 0.021 -0.024 -0.052 -0.257 -1.467 1.212 0.017
H25 -2.892 0.415 -2.190 -0.051 -0.040 -0.014 0.875 0.030 0.485 0.026
H26 -2.186 1.345 -0.863 -0.053 -0.067 0.010 -0.081 0.971 0.652 0.027
H27 -1.350 -0.810 -3.770 0.053 0.074 -0.037 0.320 -0.233 0.717 0.013
H28 -0.711 -1.801 -2.336 -0.025 -0.080 0.012 -0.016 1.349 -0.635 0.058
H29 0.357 -0.939 -3.466 0.007 -0.033 0.058 0.571 -0.234 -0.282 0.002
H30 0.405 1.567 -3.658 0.030 -0.068 -0.009 0.455 0.704 -0.487 0.015
H31 -1.417 1.632 -3.878 -0.040 0.016 -0.014 1.488 0.109 0.925 0.035
H32 -0.653 2.564 -2.574 0.000 -0.016 -0.006 0.276 1.518 0.803 0.015

Sum of the work: 2.197 eV. Energy above the relaxed shape: 2.224 eV

CS(=O)(=O)c1ccc(C=[N+]=[N-])cc1

atom x y z dx dy dz Fx Fy Fz work
C1 -0.184 -0.483 3.321 -0.015 0.053 0.026 2.051 -2.410 -0.590 0.087
S2 -1.075 -1.302 2.061 0.036 0.003 0.050 -1.954 0.276 -0.201 0.040
O3 -2.479 -1.016 2.236 0.007 -0.065 0.022 0.544 0.322 0.072 0.008
O4 -0.703 -2.672 1.991 0.006 0.006 0.045 0.778 -0.510 0.181 -0.005
C5 -0.530 -0.512 0.634 0.021 -0.009 0.085 0.045 1.849 -3.390 0.152
C6 0.522 -1.060 -0.144 -0.013 -0.036 0.004 -0.716 2.101 0.869 0.031
C7 0.973 -0.335 -1.253 -0.010 0.053 0.041 1.709 -2.008 -2.209 0.107
C8 0.318 0.750 -1.838 -0.031 -0.024 -0.082 -0.070 -0.420 2.851 0.111
C9 0.782 1.453 -2.967 0.000 -0.014 -0.016 -1.153 1.779 -1.182 0.003
N10 1.739 0.949 -3.654 -0.055 -0.066 -0.017 6.524 -1.621 -3.879 0.093
N11 2.748 0.577 -4.245 0.067 -0.012 -0.039 -5.686 1.804 3.176 0.263
C12 -0.721 1.277 -1.059 0.026 -0.003 -0.015 -1.042 0.597 -0.986 0.007
C13 -1.203 0.695 0.068 -0.005 0.048 -0.035 0.394 -2.961 3.096 0.126
H14 -0.408 0.520 3.370 -0.014 -0.007 0.058 -0.657 2.131 -0.001 0.003
H15 -0.507 -1.017 4.196 -0.021 -0.008 -0.026 0.213 -0.080 0.642 0.010
H16 0.915 -0.633 3.083 0.027 0.082 -0.032 -1.291 0.100 0.574 0.023
H17 1.075 -1.888 0.223 0.069 0.044 0.022 0.227 -0.706 0.053 0.007
H18 1.846 -0.788 -1.864 0.023 0.014 -0.028 -1.382 0.728 1.249 0.028
H19 0.292 2.412 -3.345 -0.023 0.056 -0.008 0.871 -1.602 0.516 0.057
H20 -1.266 2.116 -1.456 -0.015 -0.052 -0.055 -0.090 0.332 -0.028 0.007
H21 -2.094 0.986 0.660 -0.038 -0.034 0.019 0.688 0.303 -0.813 0.026

Sum of the work: 1.184 eV. Energy above the relaxed shape: 1.236 eV